# Conformers (calculated, gas phase, atoms numbered as in the SMILES, hydrogens last, ±0.4 kJ/mol)

## CN[C@]1(Sc2cncc([N+](=O)[O-])c2)CCCNC1

conformer: shape | relative energy (kJ/mol)
1: C1-N2-C3-S4 75°; N2-C3-S4-C5 57°; C3-S4-C5-C6 109°; C8-C9-N10-O11 -1°; N2 on C3 axial; S4 on C3 equatorial | 0.00
2: C1-N2-C3-S4 75°; N2-C3-S4-C5 57°; C3-S4-C5-C6 -76°; C8-C9-N10-O11 0°; N2 on C3 axial; S4 on C3 equatorial | 2.03
3: C1-N2-C3-S4 -58°; N2-C3-S4-C5 -60°; C3-S4-C5-C6 -100°; C8-C9-N10-O11 175°; N2 on C3 axial; S4 on C3 equatorial | 2.56
4: C1-N2-C3-S4 -64°; N2-C3-S4-C5 179°; C3-S4-C5-C6 -92°; C8-C9-N10-O11 -3°; N2 on C3 axial; S4 on C3 equatorial | 9.82
5: C1-N2-C3-S4 -75°; N2-C3-S4-C5 -60°; C3-S4-C5-C6 -106°; C8-C9-N10-O11 1°; N2 on C3 axial; S4 on C3 equatorial | 12.09

## CN[C@]1([N+](=O)[O-])CC[C@@](Br)(C#Cn2cccn2)C[C@H](C#N)C1

1: C1-N2-C3-N4 -61°; N2-C3-N4-O5 -48° | 0.00
2: C1-N2-C3-N4 60°; N2-C3-N4-O5 -148° | 2.89
3: C1-N2-C3-N4 64°; N2-C3-N4-O5 26° | 5.51
4: C1-N2-C3-N4 -58°; N2-C3-N4-O5 -33° | 7.96
5: C1-N2-C3-N4 57°; N2-C3-N4-O5 -85° | 10.23